Conformers, computed (isolated molecules, atoms numbered as in the SMILES, hydrogens last, ±0.1 kcal/mol)

**O=C1[C@H](OC(F)(F)F)CC[C@H]1Cl**

{"conformer": "1", "shape": "C2-C3-O4-C5 147°; C3-O4-C5-F6 177°", "energy_above_the_lowest_kcal_per_mol": 0.00}
{"conformer": "2", "shape": "C2-C3-O4-C5 147°; C3-O4-C5-F6 177°", "energy_above_the_lowest_kcal_per_mol": 0.02}
{"conformer": "3", "shape": "C2-C3-O4-C5 75°; C3-O4-C5-F6 44°", "energy_above_the_lowest_kcal_per_mol": 0.97}
{"conformer": "4", "shape": "C2-C3-O4-C5 -76°; C3-O4-C5-F6 161°", "energy_above_the_lowest_kcal_per_mol": 1.44}
{"conformer": "5", "shape": "C2-C3-O4-C5 -66°; C3-O4-C5-F6 47°", "energy_above_the_lowest_kcal_per_mol": 2.08}

18
O=C1[C@H](OC(F)(F)F)CC[C@H]1Cl conformer 1, 0.00 kcal/mol
O -0.95 -2.31 -0.26
C -0.19 -1.43 0.03
C -0.48 0.07 -0.06
O -1.22 0.33 -1.24
C -2.10 1.33 -1.16
F -2.66 1.50 -2.34
F -3.07 1.10 -0.27
F -1.52 2.49 -0.80
C 0.89 0.72 0.01
C 1.65 -0.19 0.98
C 1.25 -1.59 0.53
Cl 1.40 -2.83 1.77
H -1.08 0.33 0.83
H 1.34 0.69 -0.99
H 0.85 1.76 0.33
H 1.31 -0.02 2.00
H 2.73 -0.04 0.95
H 1.85 -1.91 -0.32

18
O=C1[C@H](OC(F)(F)F)CC[C@H]1Cl conformer 2, 0.02 kcal/mol
O 1.89 -1.65 -0.45
C 1.32 -0.60 -0.34
C 0.06 -0.37 0.53
O -0.95 -1.21 -0.07
C -1.84 -1.72 0.79
F -2.72 -2.42 0.10
F -1.28 -2.53 1.69
F -2.49 -0.78 1.48
C -0.26 1.11 0.35
C 0.34 1.47 -1.02
C 1.65 0.70 -1.06
Cl 2.89 1.53 -0.07
H 0.24 -0.67 1.55
H 0.24 1.68 1.13
H -1.33 1.30 0.41
H 0.47 2.54 -1.17
H -0.30 1.08 -1.82
H 2.08 0.53 -2.04

18
O=C1[C@H](OC(F)(F)F)CC[C@H]1Cl conformer 3, 0.97 kcal/mol
O 1.64 1.63 0.22
C 0.68 0.93 0.41
C 0.58 -0.57 0.08
O 0.15 -0.74 -1.29
C 1.05 -0.51 -2.26
F 2.25 -1.04 -2.00
F 1.23 0.79 -2.50
F 0.58 -1.07 -3.37
C -0.59 -1.03 0.93
C -1.55 0.16 0.91
C -0.64 1.37 1.07
Cl -0.28 1.68 2.79
H 1.52 -1.08 0.25
H -0.23 -1.20 1.95
H -1.02 -1.95 0.55
H -2.04 0.22 -0.07
H -2.32 0.12 1.68
H -1.01 2.30 0.65

18
O=C1[C@H](OC(F)(F)F)CC[C@H]1Cl conformer 4, 1.44 kcal/mol
O 0.31 -0.34 -2.40
C 0.43 -0.40 -1.21
C -0.70 -0.57 -0.19
O -1.91 0.07 -0.57
C -1.98 1.40 -0.44
F -2.97 1.84 -1.20
F -0.85 2.02 -0.81
F -2.23 1.78 0.82
C -0.07 -0.24 1.16
C 1.35 -0.81 0.98
C 1.74 -0.35 -0.42
Cl 3.03 -1.29 -1.17
H -0.96 -1.63 -0.20
H -0.01 0.84 1.30
H -0.61 -0.67 1.99
H 1.33 -1.90 1.01
H 2.04 -0.46 1.74
H 2.06 0.69 -0.40

**O=C(O)c1ccoc1**

{"conformer": "1", "shape": "O1-C2-O3-H9 0°; O1-C2-C4-C5 1°", "energy_above_the_lowest_kcal_per_mol": 0.00}
{"conformer": "2", "shape": "O1-C2-O3-H9 0°; O1-C2-C4-C5 180°", "energy_above_the_lowest_kcal_per_mol": 0.34}
{"conformer": "3", "shape": "O1-C2-O3-H9 180°; O1-C2-C4-C5 -180°", "energy_above_the_lowest_kcal_per_mol": 6.05}
{"conformer": "4", "shape": "O1-C2-O3-H9 -180°; O1-C2-C4-C5 0°", "energy_above_the_lowest_kcal_per_mol": 6.31}

12
O=C(O)c1ccoc1 conformer 1, 0.00 kcal/mol
O 0.04 -2.49 0.20
C 0.61 -1.47 -0.11
O 1.87 -1.46 -0.59
C 0.04 -0.13 -0.00
C -1.27 0.20 0.47
C -1.35 1.55 0.39
O -0.20 2.08 -0.11
C 0.64 1.05 -0.34
H 2.15 -2.38 -0.62
H -2.01 -0.48 0.83
H -2.13 2.26 0.62
H 1.61 1.28 -0.74

12
O=C(O)c1ccoc1 conformer 2, 0.34 kcal/mol
O -1.35 -2.03 -0.83
C -1.08 -0.86 -0.84
O -1.70 0.03 -1.65
C -0.06 -0.22 -0.01
C 0.34 1.16 0.05
C 1.31 1.22 0.98
O 1.55 -0.02 1.51
C 0.71 -0.87 0.90
H -2.34 -0.48 -2.15
H -0.05 1.97 -0.54
H 1.92 2.02 1.37
H 0.76 -1.90 1.20

12
O=C(O)c1ccoc1 conformer 3, 6.05 kcal/mol
O -0.12 1.63 2.14
C -0.66 0.95 1.32
O -2.01 0.81 1.33
C 0.06 0.21 0.27
C -0.42 -0.64 -0.79
C 0.68 -1.05 -1.46
O 1.80 -0.52 -0.91
C 1.41 0.24 0.13
H -2.29 0.24 0.61
H -1.44 -0.92 -1.02
H 0.82 -1.69 -2.31
H 2.17 0.75 0.69

12
O=C(O)c1ccoc1 conformer 4, 6.31 kcal/mol
O 0.95 1.82 -1.59
C 1.14 0.76 -1.05
O 2.30 0.10 -1.24
C 0.14 0.14 -0.16
C -1.13 0.71 0.15
C -1.73 -0.17 0.99
O -0.93 -1.24 1.23
C 0.21 -1.04 0.52
H 2.30 -0.73 -0.75
H -1.52 1.64 -0.22
H -2.69 -0.18 1.49
H 0.95 -1.81 0.62

**COC(=O)CC(=O)/C=C/CCO**

{"conformer": "1", "shape": "C1-O2-C3-O4 -1°; O2-C3-C5-C6 -94°; C3-C5-C6-O7 108°; C5-C6-C8-C9 -9°; C8-C9-C10-C11 -107°; hydrogen bond O12-H···O4 2.11 Å", "energy_above_the_lowest_kcal_per_mol": 0.00}
{"conformer": "2", "shape": "C1-O2-C3-O4 -5°; O2-C3-C5-C6 -82°; C3-C5-C6-O7 0°; C5-C6-C8-C9 2°; C8-C9-C10-C11 -121°", "energy_above_the_lowest_kcal_per_mol": 2.23}
{"conformer": "3", "shape": "C1-O2-C3-O4 4°; O2-C3-C5-C6 83°; C3-C5-C6-O7 0°; C5-C6-C8-C9 1°; C8-C9-C10-C11 -121°", "energy_above_the_lowest_kcal_per_mol": 2.26}
{"conformer": "4", "shape": "C1-O2-C3-O4 -1°; O2-C3-C5-C6 -46°; C3-C5-C6-O7 117°; C5-C6-C8-C9 -4°; C8-C9-C10-C11 -123°", "energy_above_the_lowest_kcal_per_mol": 2.46}
{"conformer": "5", "shape": "C1-O2-C3-O4 1°; O2-C3-C5-C6 58°; C3-C5-C6-O7 -118°; C5-C6-C8-C9 5°; C8-C9-C10-C11 -119°", "energy_above_the_lowest_kcal_per_mol": 2.56}

**COC(=O)CC(=O)/C=C\CCO**

{"conformer": "1", "shape": "C1-O2-C3-O4 3°; O2-C3-C5-C6 113°; C3-C5-C6-O7 114°; C5-C6-C8-C9 123°; C8-C9-C10-C11 -121°; hydrogen bond O12-H···O4 2.06 Å", "energy_above_the_lowest_kcal_per_mol": 0.00}
{"conformer": "2", "shape": "C1-O2-C3-O4 -2°; O2-C3-C5-C6 -52°; C3-C5-C6-O7 -56°; C5-C6-C8-C9 -152°; C8-C9-C10-C11 -97°; hydrogen bond O12-H···O7 1.97 Å", "energy_above_the_lowest_kcal_per_mol": 0.88}
{"conformer": "3", "shape": "C1-O2-C3-O4 1°; O2-C3-C5-C6 176°; C3-C5-C6-O7 -115°; C5-C6-C8-C9 -170°; C8-C9-C10-C11 -86°", "energy_above_the_lowest_kcal_per_mol": 1.99}
{"conformer": "4", "shape": "C1-O2-C3-O4 1°; O2-C3-C5-C6 -164°; C3-C5-C6-O7 112°; C5-C6-C8-C9 -162°; C8-C9-C10-C11 -86°", "energy_above_the_lowest_kcal_per_mol": 2.08}
{"conformer": "5", "shape": "C1-O2-C3-O4 0°; O2-C3-C5-C6 177°; C3-C5-C6-O7 -115°; C5-C6-C8-C9 -169°; C8-C9-C10-C11 -91°", "energy_above_the_lowest_kcal_per_mol": 2.24}

**CS[C@]12CC[C@H](SCBr)[C@H]([N+](=O)[O-])[C@@H]1CCS2**

{"conformer": "1", "shape": "C1-S2-C3-C4 -61°; C5-C6-S7-C8 99°; C6-S7-C8-Br9 68°; C6-C10-N11-O12 173°; S2 on C3 axial; S17 on C3 equatorial; S7 on C6 equatorial; N11 on C10 axial; C15 on C14 equatorial", "energy_above_the_lowest_kcal_per_mol": 0.00}
{"conformer": "2", "shape": "C1-S2-C3-C4 -67°; C5-C6-S7-C8 176°; C6-S7-C8-Br9 -59°; C6-C10-N11-O12 -26°; S2 on C3 axial; S17 on C3 equatorial; S7 on C6 equatorial; N11 on C10 axial; C15 on C14 equatorial", "energy_above_the_lowest_kcal_per_mol": 1.16}
{"conformer": "3", "shape": "C1-S2-C3-C4 -65°; C5-C6-S7-C8 -31°; C6-S7-C8-Br9 86°; C6-C10-N11-O12 -19°; S2 on C3 axial; S17 on C3 equatorial; S7 on C6 equatorial; N11 on C10 axial; C15 on C14 equatorial", "energy_above_the_lowest_kcal_per_mol": 2.34}
{"conformer": "4", "shape": "C1-S2-C3-C4 -153°; C5-C6-S7-C8 -30°; C6-S7-C8-Br9 86°; C6-C10-N11-O12 -10°; S2 on C3 axial; S17 on C3 equatorial; S7 on C6 equatorial; N11 on C10 axial; C15 on C14 equatorial", "energy_above_the_lowest_kcal_per_mol": 3.51}

**Clc1cc(-c2cccs2)no1**

{"conformer": "1", "shape": "C3-C4-C5-C6 0°", "energy_above_the_lowest_kcal_per_mol": 0.00}
{"conformer": "2", "shape": "C3-C4-C5-C6 179°", "energy_above_the_lowest_kcal_per_mol": 0.44}

15
Clc1cc(-c2cccs2)no1 conformer 1, 0.00 kcal/mol
Cl 4.54 0.46 1.20
C 2.93 0.66 0.72
C 1.91 -0.22 0.58
C 0.84 0.61 0.14
C -0.52 0.21 -0.18
C -1.04 -1.06 -0.12
C -2.41 -1.10 -0.50
C -2.89 0.13 -0.84
S -1.70 1.35 -0.70
N 1.20 1.87 0.04
O 2.55 1.91 0.41
H 1.93 -1.28 0.75
H -0.47 -1.92 0.19
H -3.00 -2.00 -0.52
H -3.88 0.39 -1.16

15
Clc1cc(-c2cccs2)no1 conformer 2, 0.44 kcal/mol
Cl 4.24 0.99 1.96
C 2.67 0.55 1.52
C 2.01 0.65 0.35
C 0.74 0.09 0.66
C -0.41 -0.08 -0.22
C -1.63 -0.64 0.07
C -2.51 -0.64 -1.03
C -1.95 -0.08 -2.15
S -0.35 0.45 -1.86
N 0.67 -0.31 1.91
O 1.92 -0.02 2.47
H 2.36 1.06 -0.58
H -1.86 -1.03 1.05
H -3.51 -1.03 -1.01
H -2.39 0.05 -3.12